# Computed conformers (isolated molecules, atoms numbered as in the SMILES, hydrogens last, from a machine-learned potential, ±0.4 kJ/mol)

## CS(=O)(=O)/C=C(/Cc1ccccc1)C1CC1

conformer	shape	ΔE (kJ/mol)
1	C1-S2-C5-C6 -71°; C5-C6-C7-C8 104°; C6-C7-C8-C9 -36°; C5-C6-C14-C15 -167°	0.0
2	C1-S2-C5-C6 -48°; C5-C6-C7-C8 -116°; C6-C7-C8-C9 -103°; C5-C6-C14-C15 -46°	9.1
3	C1-S2-C5-C6 -48°; C5-C6-C7-C8 -118°; C6-C7-C8-C9 -108°; C5-C6-C14-C15 -116°	9.1
4	C1-S2-C5-C6 -155°; C5-C6-C7-C8 -4°; C6-C7-C8-C9 90°; C5-C6-C14-C15 -49°	9.4
5	C1-S2-C5-C6 -152°; C5-C6-C7-C8 -119°; C6-C7-C8-C9 -110°; C5-C6-C14-C15 -121°	11.9

## CS(=O)(=O)/C=C(\Cc1ccccc1)C1CC1

conformer	shape	ΔE (kJ/mol)
1	C1-S2-C5-C6 -84°; C5-C6-C7-C8 -114°; C6-C7-C8-C9 -104°; C5-C6-C14-C15 87°	0.0
2	C1-S2-C5-C6 -78°; C5-C6-C7-C8 -114°; C6-C7-C8-C9 -106°; C5-C6-C14-C15 -18°	0.9
3	C1-S2-C5-C6 75°; C5-C6-C7-C8 -114°; C6-C7-C8-C9 34°; C5-C6-C14-C15 -16°	4.1
4	C1-S2-C5-C6 -174°; C5-C6-C7-C8 -114°; C6-C7-C8-C9 74°; C5-C6-C14-C15 89°	5.3

## CS(=O)(=O)/C=C(/N)C1CC1

conformer	shape	ΔE (kJ/mol)
1	C1-S2-C5-C6 -76°; C5-C6-N7-H15 11°; C5-C6-C8-C9 -174°	0.0
2	C1-S2-C5-C6 -88°; C5-C6-N7-H15 -157°; C5-C6-C8-C9 -147°	2.5
3	C1-S2-C5-C6 -54°; C5-C6-N7-H15 15°; C5-C6-C8-C9 -53°	10.8

## CS(=O)(=O)/C=C(\N)C1CC1

conformer	shape	ΔE (kJ/mol)
1	C1-S2-C5-C6 94°; C5-C6-N7-H15 160°; C5-C6-C8-C9 -26°; hydrogen bond N7-H···O4 1.98 Å	0.0
2	C1-S2-C5-C6 -93°; C5-C6-N7-H15 -17°; C5-C6-C8-C9 -24°; hydrogen bond N7-H···O3 1.98 Å	1.7

## CS(=O)(=O)/C=C(/c1ccco1)C1CC1

conformer	shape	ΔE (kJ/mol)
1	C1-S2-C5-C6 -152°; C5-C6-C7-C8 -178°; C5-C6-C12-C13 -52°	0.0
2	C1-S2-C5-C6 48°; C5-C6-C7-C8 180°; C5-C6-C12-C13 49°	1.7
3	C1-S2-C5-C6 95°; C5-C6-C7-C8 -166°; C5-C6-C12-C13 -142°	2.0
4	C1-S2-C5-C6 -77°; C5-C6-C7-C8 -36°; C5-C6-C12-C13 -142°	4.2

## CS(=O)(=O)/C=C(\c1ccco1)C1CC1

conformer	shape	ΔE (kJ/mol)
1	C1-S2-C5-C6 -88°; C5-C6-C7-C8 -154°; C5-C6-C12-C13 22°	0.0
2	C1-S2-C5-C6 -70°; C5-C6-C7-C8 -175°; C5-C6-C12-C13 -30°	5.2
3	C1-S2-C5-C6 -157°; C5-C6-C7-C8 -43°; C5-C6-C12-C13 150°	7.3
4	C1-S2-C5-C6 159°; C5-C6-C7-C8 -161°; C5-C6-C12-C13 25°	8.9